## Bond strengths of C=CC(C)CC(C=C)S(C)(=O)=O (calculated, isolated molecules, 298.15 K, some bonds left out, machine-learned potential, ±0.5 kcal/mol)

bond: radicals formed | bond dissociation enthalpy (kcal/mol)
C-S: C=C[CH]CC(C)C=C + C[S](=O)=O | 59.4
C-S: C=CC(C)CC(C=C)[S](=O)=O + [CH3] | 71.8
C-C: C=C[CH]C + [CH2]C(C=C)S(C)(=O)=O | 75.3
C-C: C=C[CH]CC(C=C)S(C)(=O)=O + [CH3] | 76.3
C-C: [CH2]C(C)C=C + C=C[CH]S(C)(=O)=O | 79.1
C-H: C=C[C](C)CC(C=C)S(C)(=O)=O + [H] | 85.6
C-H: C=C[C](CC(C)C=C)S(C)(=O)=O + [H] | 86.7
C-H: C=CC(C)[CH]C(C=C)S(C)(=O)=O + [H] | 99.0
C-C: [CH]=C + C=CC(C[CH]C)S(C)(=O)=O | 100.2
C-C: C=CC(C)C[CH]S(C)(=O)=O + [CH]=C | 101.7
C-H: [CH2]C(C=C)CC(C=C)S(C)(=O)=O + [H] | 102.2
C-H: C=[C]C(C)CC(C=C)S(C)(=O)=O + [H] | 108.2
C-H: C=[C]C(CC(C)C=C)S(C)(=O)=O + [H] | 110.1
C-H: [CH]=CC(C)CC(C=C)S(C)(=O)=O + [H] | 111.5
C-H: [CH]=CC(CC(C)C=C)S(C)(=O)=O + [H] | 111.5